Bonds broken and formed, computed (gas phase, 298.15 K, bond dissociation enthalpies in kJ/mol, from a machine-learned potential, ±2 kJ/mol):

C#CCc1ccc(CC=C)s1 + [H][H] → C#CCc1cccs1 + C=CC: ΔH -32.8 kJ/mol
  broken: C-C in C#CCc1ccc(CC=C)s1 389.6, H-H in [H][H] 435.4
  formed: C-H in C#CCc1cccs1 492.2, C-H in C=CC 365.6